Calculated vibrations (gas phase, harmonic)

**Nc1ccc(N[C@H](C(=O)O)C2CC2)cc1, C11H14N2O2**

Harmonic vibrations (cm^-1): 38, 62, 66, 83, 98, 149, 168, 214, 224, 264, 321, 356, 375, 398, 418, 471, 500, 527, 556, 598, 645, 654, 673, 693, 727, 729, 791, 812, 817, 821, 838, 843, 868, 924, 932, 953, 1002, 1005, 1029, 1058, 1084, 1094, 1102, 1142, 1148, 1163, 1200, 1204, 1213, 1239, 1276, 1296, 1302, 1332, 1352, 1362, 1395, 1402, 1460, 1462, 1510, 1534, 1562, 1642, 1659, 1682, 1812, 3002, 3145, 3151, 3166, 3170, 3181, 3182, 3197, 3236, 3249, 3554, 3564, 3652, 3770
Zero-point energy: 6.543 eV
Entropy at 298.15 K (vibrations below 60 cm^-1 counted as 60): 495.7 J/(mol K)
Rotational constants (GHz): 1.229, 0.314, 0.283

**Nc1ccc(N[C@H](C(=O)O)c2ccco2)cc1, C12H12N2O3**

Harmonic vibrations (cm^-1): 28, 38, 48, 70, 85, 123, 143, 184, 242, 261, 281, 328, 342, 383, 399, 416, 506, 524, 568, 607, 616, 640, 651, 661, 679, 723, 745, 751, 796, 807, 818, 835, 838, 853, 888, 897, 901, 913, 936, 955, 973, 1030, 1035, 1095, 1103, 1129, 1152, 1171, 1205, 1234, 1239, 1262, 1271, 1303, 1306, 1322, 1347, 1364, 1409, 1419, 1454, 1522, 1548, 1562, 1641, 1646, 1660, 1682, 1843, 3019, 3167, 3177, 3184, 3195, 3263, 3274, 3295, 3560, 3563, 3575, 3663
Zero-point energy: 6.220 eV
Entropy at 298.15 K (vibrations below 60 cm^-1 counted as 60): 513.7 J/(mol K)
Rotational constants (GHz): 1.010, 0.248, 0.213

**Nc1ccc(N[C@H](C(=O)O)c2cccs2)cc1, C12H12N2O2S**

Harmonic vibrations (cm^-1): 30, 32, 50, 55, 72, 118, 138, 202, 216, 243, 249, 292, 344, 379, 394, 416, 488, 502, 513, 534, 542, 582, 608, 632, 643, 665, 682, 708, 711, 728, 762, 809, 815, 836, 847, 861, 868, 872, 922, 932, 952, 962, 1029, 1047, 1092, 1099, 1123, 1149, 1163, 1201, 1206, 1251, 1274, 1295, 1302, 1340, 1353, 1364, 1391, 1402, 1457, 1476, 1524, 1563, 1577, 1641, 1659, 1682, 1815, 2955, 3166, 3171, 3182, 3196, 3218, 3232, 3255, 3554, 3577, 3652, 3773
Zero-point energy: 6.113 eV
Entropy at 298.15 K (vibrations below 60 cm^-1 counted as 60): 527.6 J/(mol K)
Rotational constants (GHz): 0.673, 0.261, 0.211